**Proton affinities (calculated, gas phase, 298.15 K, machine-learned potential, ±0.6 kcal/mol)**

**N#CCC(=O)c1cccc(C(=O)O)c1**

ion formed: atom; proton affinity (kcal/mol)
N#CCC(=O)c1cccc(C(O)=[OH+])c1: O; 196.6
N#CCC(=[OH+])c1cccc(C(=O)O)c1: O; 194.8
[NH+]#CCC(=O)c1cccc(C(=O)O)c1: N; 192.0
N#CCC(=O)c1cccc(C(=O)[OH2+])c1: O; 180.7

**CSCCC=O**

C[SH+]CCC=O: S; 204.3
CSCCC=[OH+]: O; 200.7

**C=C(C=Cc1ccc(C#N)cc1)COC**

C=C(C=Cc1ccc(C#[NH+])cc1)COC: N; 199.9
C=C(C=Cc1ccc(C#N)cc1)C[OH+]C: O; 193.8